A relaxed molecule: calculated positions (Å); atoms in no particular order

16
C5H6N2O2S
H 2.148 2.487 2.358
O 2.470 0.501 0.342
H 0.896 -0.831 -0.697
C -1.273 -2.179 -1.442
H 0.386 2.685 2.113
H 1.049 1.114 2.678
C -2.474 -2.858 -1.809
H -0.341 -2.672 -1.681
S 1.445 1.499 0.398
C 1.222 1.995 2.067
C -1.288 -0.984 -0.828
H -2.214 -0.481 -0.588
N -3.440 -3.420 -2.112
N -0.071 0.817 0.105
O 1.528 2.655 -0.431
C -0.045 -0.326 -0.470

Bonds of each atom but hydrogen, with their lengths:
O2: S9 1.432
C4: C7 1.428, H8 1.081, C11 1.344
C7: C4 1.428, N13 1.158
S9: O2 1.432, C10 1.755, N14 1.688, O15 1.425
C10: H1 1.088, H5 1.085, H6 1.086, S9 1.755
C11: C4 1.344, H12 1.081, C16 1.451
N13: C7 1.158
N14: S9 1.688, C16 1.280
O15: S9 1.425
C16: H3 1.092, C11 1.451, N14 1.280

Double bonds: O2=S9, C4=C11, S9=O15, N14=C16
Triple bond: C7#N13

SMILES: CS(=O)(=O)/N=C/C=C/C#N

Atoms in the order of the SMILES: C10, S9, O2, O15, N14, C16, C11, C4, C7, N13